**Geometry, calculated (gas phase, Å, at the energy minimum)**

38
C13H17N5O3
C -2.7827 1.3919 0.3004
H -2.7556 -1.0699 -3.7006
O 1.9161 0.3988 -0.8062
C -0.9231 -1.8989 -2.9237
C -0.2937 -1.1378 -0.8569
N -3.0657 2.3091 1.3142
H 2.5424 0.9923 1.2890
H -2.9689 4.1686 3.9243
C 3.0437 0.9310 -1.4884
C 0.6998 -1.2682 0.2712
H 3.8237 1.2519 -0.7936
H 3.1672 -1.7317 1.4448
H 1.2949 -2.7702 1.7226
H -0.7151 -2.5351 -3.7729
C -1.6680 0.6556 0.2535
C -2.0438 -1.0808 -2.8863
N -2.2822 -0.2723 -1.8623
N -0.0629 -1.9312 -1.9092
H -0.9233 0.7526 1.0275
C 0.6332 -2.6747 0.8646
H 3.4606 0.2029 -2.1810
H -3.5551 1.3369 -0.4503
H 1.8711 -2.1016 -1.6960
H -0.3818 -2.8843 1.2003
N -4.2788 3.7814 2.2845
H -1.4008 2.2566 2.6593
C -2.3581 2.6743 2.4132
O 2.6166 -1.8070 -1.1470
H 0.9095 -3.4210 0.1234
O 2.7757 0.2209 1.8144
C -1.4090 -0.2774 -0.8452
C 2.1048 -0.8949 -0.2322
N -4.2325 2.9960 1.2566
C 3.1229 -0.7954 0.8965
H 2.6834 1.7959 -2.0370
H 4.1071 -0.6252 0.4526
C -3.1418 3.6131 3.0216
H 0.4707 -0.5521 1.0544
SMILES: CO[C@@](O)(CO)[C@H](C)c1nccnc1/C=C/n1ccnn1

47
C11H23N6O6P
H 1.3606 4.8417 -1.1731
H -2.2327 -2.3181 -4.0716
N -1.7764 -2.1349 -3.1998
C -2.2363 -2.1667 0.2988
H -3.2947 0.0162 -1.1110
H 0.5864 -2.1957 -0.8526
H -2.2695 -1.7123 2.7978
O -3.6422 -2.6575 -1.9922
H 1.4793 -4.2578 1.2861
C -2.9516 0.1198 -0.0819
N -0.2960 -0.9190 1.2091
O -1.6962 -2.0122 -1.0020
N 0.3679 1.1411 1.7296
H -1.9292 0.4945 -0.0623
C 0.9326 -3.4400 1.7429
N -1.5012 -2.3549 2.6380
H -3.5986 0.8192 0.4377
P 3.4017 3.5784 -0.6357
H 2.5971 4.9940 -2.4405
C 0.5929 -0.5198 0.2090
C -2.4843 -2.3053 -2.0744
O -3.0909 -1.1124 0.6222
H -0.8236 -1.7918 -3.1479
N 1.0079 -1.2800 -0.8907
N 0.6579 -0.6897 -2.1615
C 0.9639 0.7496 0.5708
O -2.9001 -3.3439 0.4725
H 2.7948 5.4466 0.8553
H -0.9284 0.0467 3.0094
H 4.3654 4.7317 1.2781
H 1.5612 -2.5498 1.7715
H 0.6317 -3.7051 2.7529
H 1.4326 3.3216 0.8235
H 1.6534 3.5099 -2.3107
C 2.1258 4.3070 -1.7384
H -0.0623 0.0094 -1.9925
H 4.2342 5.7938 -0.1197
O 1.7998 1.5291 -0.1559
H -1.9110 -3.2820 2.6698
H 1.4757 -0.1745 -2.4633
C 2.2738 2.6917 0.5233
H -3.6073 -3.3452 -0.1919
C -0.3646 0.1114 2.0982
H 2.8195 2.4043 1.4258
C -1.0282 -2.1817 1.2888
C 3.7175 5.0249 0.4532
O -0.2081 -3.2321 0.9052
SMILES: CO[C@@](O)(OC(N)=O)[C@@](N)(OC)n1cnc(OCP(C)C)c1NN

47
C11H23N6O6P
O -0.0291 2.6040 -0.2433
C 0.2259 -0.1295 -0.7803
N -1.1610 4.0598 4.2404
C 1.6946 -3.2857 -4.6841
N 0.8576 0.6014 0.2189
C -0.5601 2.9475 3.7453
H -0.7725 -4.9626 -2.3718
H -2.3120 -0.2750 2.9751
N -1.8861 -0.9864 -1.5286
O 0.8651 -2.1127 -1.9916
H 1.4781 -3.7918 -0.9405
C -1.3500 -0.1323 3.4624
H -1.4572 0.5254 4.3241
H -1.7280 0.9245 0.1760
H 1.4071 -3.7817 -5.6105
H -0.0188 4.4033 0.7962
N -1.0795 0.1626 -1.2378
C 1.0819 -1.1661 -1.0450
H -2.2669 -1.3001 -0.6443
N 2.1840 -1.1210 -0.2536
C -0.8253 1.4601 1.7997
N 1.3795 2.5063 1.5969
O -1.9671 1.2209 1.0919
H -0.8891 4.3491 5.1596
H -0.7440 -5.1208 -4.1255
C 2.0159 -0.0444 0.4902
C -0.6091 3.8740 0.0512
H 1.5091 2.1432 2.5321
H 2.2418 2.5857 1.0803
C 1.6912 -3.2788 -1.8817
H -2.0536 4.3352 3.8793
O 0.3975 2.4102 4.2457
H -1.2903 -1.7305 -1.8784
H -0.8613 -3.5102 -3.3948
C -0.4174 -4.4999 -3.2923
H 1.1200 -2.3672 -4.5737
C 0.3785 1.8381 0.8560
H -0.9520 -1.0865 3.7901
P 1.4177 -4.4365 -3.2821
H -1.0766 0.7551 -2.0557
H -1.6327 3.7563 0.4018
H -0.5980 4.4202 -0.8868
O -1.2130 2.5796 2.6163
H 2.7038 0.2962 1.2414
O -0.3949 0.3897 2.5448
H 2.7420 -2.9875 -1.8642
H 2.7542 -3.0413 -4.7492
SMILES: CO[C@@](O)(OC(N)=O)[C@](N)(OC)n1cnc(OCP(C)C)c1NN

44
C14H25N3O2
H 3.3427 -3.3905 -2.9982
H -0.1489 -1.2196 1.4161
C -0.1413 4.0471 1.3874
H -2.1162 -0.2342 -0.0576
H 2.6813 -4.3561 -0.1730
H -1.1729 4.3970 1.4532
C 0.5468 -2.4124 -0.2578
H 0.7413 -3.3254 0.3092
O -0.2033 1.2903 1.9791
N 2.8891 -2.4808 -1.1869
H -5.0085 1.9174 2.3185
C -0.3261 0.8610 -0.3917
H 2.7068 0.0029 -1.4536
H -0.5929 1.4012 -1.3092
H -2.7040 3.1260 -0.9636
C -2.1575 2.0443 0.9189
H -1.1858 -0.8152 -1.4109
H -2.6779 1.1521 2.8856
C -3.0032 2.6944 -0.0240
H 0.6451 0.8920 1.7281
C -4.2741 2.6856 0.4946
H 1.7235 -3.7927 -2.4153
H -5.1970 3.0760 0.1057
H 0.1376 -2.7248 -1.2235
H -1.3458 -2.2753 0.7091
C -1.1001 -0.4590 -0.3813
H 0.4958 4.8582 1.0470
C 3.4133 -3.5596 -0.3725
O -0.0145 3.0121 0.4264
C 1.8731 -1.6861 -0.4845
H 1.1296 -0.4335 -2.1059
H 3.7606 -3.1646 0.5811
H 4.2620 -4.0126 -0.8847
C 2.4713 -2.9896 -2.4814
C -2.9420 1.6634 1.9786
H 1.5579 1.5553 -0.4216
H 0.1870 3.7103 2.3702
C 1.7076 -0.3345 -1.1790
N 1.1160 0.6572 -0.2824
C -0.6903 1.8070 0.7728
H 2.3043 -1.4550 0.4936
N -4.2254 2.0564 1.7097
C -0.5251 -1.5977 0.4653
H 2.0603 -2.1880 -3.0916
SMILES: CO[C@@](O)(c1cc[nH]c1)[C@@H]1CCC[C@@H](N(C)C)CN1